**Deprotonation enthalpy by substituent (computed, isolated molecules, 298.15 K, from a machine-learned potential, ±0.6 kcal/mol)**

| substituent | molecule | product | deprotonation enthalpy (kcal/mol) |
| --- | --- | --- | --- |
| nitro | CN(C)c1cccc(C(=O)OC[N+](=O)[O-])c1 | CN(C)c1cccc(C(=O)O[CH-][N+](=O)[O-])c1 | 351.5 |
| formyl | CN(C)c1cccc(C(=O)OCC=O)c1 | CN(C)c1cccc(C(=O)O[CH-]C=O)c1 | 355.1 |
| acetyl | CC(=O)COC(=O)c1cccc(N(C)C)c1 | CC(=O)[CH-]OC(=O)c1cccc(N(C)C)c1 | 357.3 |
| cyano | CN(C)c1cccc(C(=O)OCC#N)c1 | CN(C)c1cccc(C(=O)O[CH-]C#N)c1 | 362.6 |
| carbamoyl | CN(C)c1cccc(C(=O)OCC(N)=O)c1 | CN(C)c1cccc(C(=O)O[CH-]C(N)=O)c1 | 367.2 |